Conformers (calculated, isolated molecules, atoms numbered as in the SMILES, hydrogens last, ±0.1 kcal/mol)

**C=C/C=C/C(=O)C(C)(C)C**

| conformer | shape | ΔE (kcal/mol) |
| --- | --- | --- |
| 1 | C1-C2-C3-C4 -180°; C3-C4-C5-O6 0°; C4-C5-C7-C8 60° | 0.00 |
| 2 | C1-C2-C3-C4 180°; C3-C4-C5-O6 -1°; C4-C5-C7-C8 12° | 1.31 |
| 3 | C1-C2-C3-C4 180°; C3-C4-C5-O6 -180°; C4-C5-C7-C8 -180° | 2.90 |
| 4 | C1-C2-C3-C4 32°; C3-C4-C5-O6 2°; C4-C5-C7-C8 -180° | 3.06 |

**C=C/C=C\C(=O)C(C)(C)C**

| conformer | shape | ΔE (kcal/mol) |
| --- | --- | --- |
| 1 | C1-C2-C3-C4 -180°; C3-C4-C5-O6 -4°; C4-C5-C7-C8 -179° | 0.00 |
| 2 | C1-C2-C3-C4 34°; C3-C4-C5-O6 -33°; C4-C5-C7-C8 -53° | 5.30 |
| 3 | C1-C2-C3-C4 -49°; C3-C4-C5-O6 -42°; C4-C5-C7-C8 -52° | 6.57 |

**C=C/C=C/C(=O)C(F)(F)F**

| conformer | shape | ΔE (kcal/mol) |
| --- | --- | --- |
| 1 | C1-C2-C3-C4 -180°; C3-C4-C5-O6 0°; C4-C5-C7-F8 180° | 0.00 |
| 2 | C1-C2-C3-C4 180°; C3-C4-C5-O6 -180°; C4-C5-C7-F8 -59° | 0.45 |
| 3 | C1-C2-C3-C4 -28°; C3-C4-C5-O6 0°; C4-C5-C7-F8 57° | 3.08 |
| 4 | C1-C2-C3-C4 29°; C3-C4-C5-O6 180°; C4-C5-C7-F8 -60° | 3.59 |

**C=C/C=C\C(=O)C(F)(F)F**

| conformer | shape | ΔE (kcal/mol) |
| --- | --- | --- |
| 1 | C1-C2-C3-C4 -180°; C3-C4-C5-O6 0°; C4-C5-C7-F8 -179° | 0.00 |
| 2 | C1-C2-C3-C4 -179°; C3-C4-C5-O6 179°; C4-C5-C7-F8 -59° | 3.86 |
| 3 | C1-C2-C3-C4 -21°; C3-C4-C5-O6 14°; C4-C5-C7-F8 -59° | 5.42 |
| 4 | C1-C2-C3-C4 -43°; C3-C4-C5-O6 134°; C4-C5-C7-F8 -122° | 7.40 |

**C=C/C=C/C(=O)C(N)=O**

| conformer | shape | ΔE (kcal/mol) |
| --- | --- | --- |
| 1 | C1-C2-C3-C4 180°; C3-C4-C5-O6 0°; C4-C5-C7-N8 179°; C5-C7-N8-H15 179° | 0.00 |
| 2 | C1-C2-C3-C4 -180°; C3-C4-C5-O6 -178°; C4-C5-C7-N8 -179°; C5-C7-N8-H15 -1° | 1.00 |
| 3 | C1-C2-C3-C4 24°; C3-C4-C5-O6 -1°; C4-C5-C7-N8 -180°; C5-C7-N8-H15 -179° | 3.06 |
| 4 | C1-C2-C3-C4 -29°; C3-C4-C5-O6 -176°; C4-C5-C7-N8 -177°; C5-C7-N8-H15 -178° | 4.18 |

**C=C/C=C\C(=O)C(N)=O**

| conformer | shape | ΔE (kcal/mol) |
| --- | --- | --- |
| 1 | C1-C2-C3-C4 180°; C3-C4-C5-O6 0°; C4-C5-C7-N8 -180°; C5-C7-N8-H15 -1° | 0.00 |
| 2 | C1-C2-C3-C4 176°; C3-C4-C5-O6 -147°; C4-C5-C7-N8 -166°; C5-C7-N8-H15 -170° | 4.39 |
| 3 | C1-C2-C3-C4 -24°; C3-C4-C5-O6 16°; C4-C5-C7-N8 177°; C5-C7-N8-H15 179° | 5.54 |
| 4 | C1-C2-C3-C4 -46°; C3-C4-C5-O6 139°; C4-C5-C7-N8 163°; C5-C7-N8-H15 12° | 6.70 |